Computed deprotonation enthalpies (gas phase, 298.15 K, ±2 kJ/mol)

N#Cc1ccc(C(Br)CO)cc1

ion formed,atom,deprotonation enthalpy (kJ/mol)
N#Cc1ccc(C(Br)C[O-])cc1,O,1479

NC(=O)C(Br)CCc1ccccc1

ion formed,atom,deprotonation enthalpy (kJ/mol)
[NH-]C(=O)C(Br)CCc1ccccc1,N,1459
NC(=O)[C-](Br)CCc1ccccc1,C,1513

NC(=O)C(Br)CO

ion formed,atom,deprotonation enthalpy (kJ/mol)
[NH-]C(=O)C(Br)CO,N,1448
NC(=O)C(Br)C[O-],O,1463
NC(=O)[C-](Br)CO,C,1500